Reaction energies (computed, gas phase, 298.15 K, machine-learned potential, ±3 kJ/mol)

reaction	type	ΔH (kJ/mol)
C=CC(OC(=O)CC1CO1)c1ccco1 + hydrogen chloride (Cl) ⇌ CC(Cl)C(OC(=O)CC1CO1)c1ccco1	addition of hydrogen chloride to the C=C bond	-75.0
C=CC(OC(=O)CC1CO1)c1ccco1 + chlorine (ClCl) ⇌ C=CC(OC(=O)CC1CO1)c1occc1Cl + hydrogen chloride (Cl)	chlorination of the aromatic ring	-108.2
C=CC(OC(=O)CC1CO1)c1ccco1 + water (O) ⇌ CC(O)C(OC(=O)CC1CO1)c1ccco1	addition of water to the C=C bond	-54.4
C=CC(OC(=O)CC1CO1)c1ccco1 + hydrogen chloride (Cl) ⇌ O=C(CC1CO1)OC(CCCl)c1ccco1	addition of hydrogen chloride to the C=C bond	-73.7
C=CC(OC(=O)CC1CO1)c1ccco1 + 1,3-butadiene (C=CC=C) ⇌ O=C(CC1CO1)OC(c1ccco1)C1CC=CCC1	Diels-Alder reaction with 1,3-butadiene	-176.0
C=CC(OC(=O)CC1CO1)c1ccco1 + hydrogen bromide (Br) ⇌ O=C(CC1CO1)OC(CCBr)c1ccco1	addition of hydrogen bromide to the C=C bond	-80.3
C=CC(OC(=O)CC1CO1)c1ccco1 + hydrogen bromide (Br) ⇌ CC(Br)C(OC(=O)CC1CO1)c1ccco1	addition of hydrogen bromide to the C=C bond	-81.4
C=CC(OC(=O)CC1CO1)c1ccco1 + nitric acid (O[N+](=O)[O-]) ⇌ C=CC(OC(=O)CC1CO1)c1occc1[N+](=O)[O-] + water (O)	nitration of the aromatic ring with nitric acid	-111.3
CSCOCC(C)=O + hydroxylamine (NO) ⇌ CSCOCC(C)=NO + water (O)	oxime formation	-46.2
CSCOCC(C)=O + methane (C) ⇌ acetone (CC(C)=O) + COCSC	exchange of groups with methane	12.8
CSCOCC(C)=O + hydrogen ([H][H]) ⇌ CSCOCC(C)O	hydrogenation of the C=O bond	-72.0
CSCOCC(C)=O + methanol (CO) ⇌ COC(C)(O)COCSC	addition of methanol to the carbonyl group	-37.7
CSCOCC(C)=O + methylamine (CN) ⇌ CN=C(C)COCSC + water (O)	imine formation with methylamine	-3.2
CSCOCC(C)=O + hydrogen cyanide (C#N) ⇌ CSCOCC(C)(O)C#N	addition of hydrogen cyanide to the carbonyl group	-55.4
CSCOCC(C)=O + chlorine (ClCl) ⇌ CSC(Cl)OCC(C)=O + hydrogen chloride (Cl)	chlorination of a saturated carbon	-123.8
CSCOCC(C)=O + chlorine (ClCl) ⇌ CSCOC(Cl)C(C)=O + hydrogen chloride (Cl)	chlorination of a saturated carbon	-133.3
CCCC(=O)Nc1cccc(C2CC2)c1 + chlorine (ClCl) ⇌ CCCC(=O)Nc1cccc(C2CC2)c1Cl + hydrogen chloride (Cl)	chlorination of the aromatic ring	-124.8
CCCC(=O)Nc1cccc(C2CC2)c1 + hydrogen ([H][H]) ⇌ CCCC(=O)Nc1cccc(CCC)c1	opening of the three-membered ring with hydrogen	-149.3
CCCC(=O)Nc1cccc(C2CC2)c1 + chlorine (ClCl) ⇌ CC(Cl)CC(=O)Nc1cccc(C2CC2)c1 + hydrogen chloride (Cl)	chlorination of a saturated carbon	-131.1
CCCC(=O)Nc1cccc(C2CC2)c1 + chlorine (ClCl) ⇌ CCCC(=O)Nc1ccc(Cl)c(C2CC2)c1 + hydrogen chloride (Cl)	chlorination of the aromatic ring	-120.3
CCCC(=O)Nc1cccc(C2CC2)c1 + methane (C) ⇌ CC(=O)Nc1cccc(C2CC2)c1 + propane (CCC)	exchange of groups with methane	11.3
CCCC(=O)Nc1cccc(C2CC2)c1 + nitric acid (O[N+](=O)[O-]) ⇌ CCCC(=O)Nc1cccc(C2CC2)c1[N+](=O)[O-] + water (O)	nitration of the aromatic ring with nitric acid	-116.7
CCCC(=O)Nc1cccc(C2CC2)c1 + water (O) ⇌ CCCC(=O)O + Nc1cccc(C2CC2)c1	hydrolysis of the C(=O)-N bond	7.9
CCCC(=O)Nc1cccc(C2CC2)c1 + chlorine (ClCl) ⇌ O=C(CCCCl)Nc1cccc(C2CC2)c1 + hydrogen chloride (Cl)	chlorination of a saturated carbon	-124.3
CS(=O)(=O)C=C(C1CC1)C1CC1 + hydrogen bromide (Br) ⇌ CS(=O)(=O)C(Br)C(C1CC1)C1CC1	addition of hydrogen bromide to the C=C bond	-57.3
CS(=O)(=O)C=C(C1CC1)C1CC1 + 1,3-butadiene (C=CC=C) ⇌ CS(=O)(=O)C1CC=CCC1(C1CC1)C1CC1	Diels-Alder reaction with 1,3-butadiene	-148.7
CS(=O)(=O)C=C(C1CC1)C1CC1 + methane (C) ⇌ methylcyclopropane (CC1CC1) + CS(=O)(=O)C=CC1CC1	exchange of groups with methane	14.6
CS(=O)(=O)C=C(C1CC1)C1CC1 + hydrogen bromide (Br) ⇌ CS(=O)(=O)CC(Br)(C1CC1)C1CC1	addition of hydrogen bromide to the C=C bond	-68.2
CS(=O)(=O)C=C(C1CC1)C1CC1 + chlorine (ClCl) ⇌ CS(=O)(=O)C=C(C1CC1)C1CC1Cl + hydrogen chloride (Cl)	chlorination of a saturated carbon	-114.0
CS(=O)(=O)C=C(C1CC1)C1CC1 + bromine (BrBr) ⇌ CS(=O)(=O)C(Br)C(Br)(C1CC1)C1CC1	addition of bromine to the C=C bond	-86.6
CS(=O)(=O)C=C(C1CC1)C1CC1 + water (O) ⇌ CS(=O)(=O)C(O)C(C1CC1)C1CC1	addition of water to the C=C bond	-45.4
CS(=O)(=O)C=C(C1CC1)C1CC1 + hydrogen chloride (Cl) ⇌ CS(=O)(=O)C(Cl)C(C1CC1)C1CC1	addition of hydrogen chloride to the C=C bond	-48.3